Enthalpies of homolysis (calculated, isolated molecules, 298.15 K, machine-learned potential, ±0.5 kcal/mol)

C[Si](C)(C)C1C=CC2=CC=CC21

bond: radicals formed, enthalpy of homolysis (kcal/mol)
- C-Si: [CH3] + C[Si](C)C1C=CC2=CC=CC21, 92.3
- C-Si: C[Si](C)C + [CH]1C=CC2=CC=CC12, 72.6
- C-H: [CH2][Si](C)(C)C1C=CC2=CC=CC21 + [H], 101.0
- C-H: C[Si](C)(C)[C]1C=CC2=CC=CC12 + [H], 78.9
- C-H: C[Si](C)(C)C1[C]=CC2=CC=CC21 + [H], 113.3
- C-H: C[Si](C)(C)C1C=[C]C2=CC=CC21 + [H], 114.8
- C-H: C[Si](C)(C)C1C=CC2=[C]C=CC21 + [H], 115.5
- C-H: C[Si](C)(C)C1C=CC2=C[C]=CC21 + [H], 114.5
- C-H: C[Si](C)(C)C1C=CC2=CC=[C]C21 + [H], 114.9
- C-H: C[Si](C)(C)C1C=CC2=CC=C[C]21 + [H], 71.2

ClC1C=CC2=CC=CC21

- C-Cl: [Cl] + [CH]1C=CC2=CC=CC12, 65.4
- C-H: Cl[C]1C=CC2=CC=CC12 + [H], 80.5
- C-H: ClC1[C]=CC2=CC=CC21 + [H], 115.8
- C-H: ClC1C=[C]C2=CC=CC21 + [H], 114.7
- C-H: ClC1C=CC2=[C]C=CC21 + [H], 115.6
- C-H: ClC1C=CC2=C[C]=CC21 + [H], 114.9
- C-H: ClC1C=CC2=CC=[C]C21 + [H], 116.0
- C-H: ClC1C=CC2=CC=C[C]21 + [H], 74.9

ClCC1C=CC2=CC=CC21

- C-Cl: [Cl] + [CH2]C1C=CC2=CC=CC21, 85.4
- C-C: [CH2]Cl + [CH]1C=CC2=CC=CC12, 69.8
- C-H: Cl[CH]C1C=CC2=CC=CC21 + [H], 97.6
- C-H: ClC[C]1C=CC2=CC=CC12 + [H], 79.4
- C-H: ClCC1[C]=CC2=CC=CC21 + [H], 114.3
- C-H: ClCC1C=[C]C2=CC=CC21 + [H], 114.7
- C-H: ClCC1C=CC2=[C]C=CC21 + [H], 115.5
- C-H: ClCC1C=CC2=C[C]=CC21 + [H], 114.8
- C-H: ClCC1C=CC2=CC=[C]C21 + [H], 115.4
- C-H: ClCC1C=CC2=CC=C[C]21 + [H], 73.5